# Effects of one substituent (calculated, gas phase, 298.15 K, ±0.5 kcal/mol)

## Bond dissociation enthalpy

substituent,molecule,product,bond dissociation enthalpy (kcal/mol)
cyclobutyl,FC(Br)CC1CCC1,F[C](Br)CC1CCC1 + [H],98.4
H,CC(F)Br,C[C](F)Br + [H],98.5
propargyl,C#CCCC(F)Br,C#CCC[C](F)Br + [H],99.0
methoxy,COCC(F)Br,COC[C](F)Br + [H],99.2
nitro,O=[N+]([O-])CC(F)Br,O=[N+]([O-])C[C](F)Br + [H],99.7
hydroxy,OCC(F)Br,OC[C](F)Br + [H],100.1
carboxy,O=C(O)CC(F)Br,O=C(O)C[C](F)Br + [H],100.4

substituent,molecule,product,bond dissociation enthalpy (kcal/mol)
propynyl,CC#CC=C=CCN(C)C,[CH]=C=CC#CC + [CH2]N(C)C,66.3
H,C=C=CCN(C)C,[CH]=C=C + [CH2]N(C)C,71.6
isopropyl,CC(C)C=C=CCN(C)C,[CH]=C=CC(C)C + [CH2]N(C)C,71.7
tert-butyl,CN(C)CC=C=CC(C)(C)C,[CH2]N(C)C + [CH]=C=CC(C)(C)C,72.3
silyl,CN(C)CC=C=C[SiH3],[CH2]N(C)C + [CH]=C=C[SiH3],72.6
2-hydroxyethyl,CN(C)CC=C=CCCO,[CH2]N(C)C + [CH]=C=CCCO,73.8

## Proton affinity

substituent,molecule,product,proton affinity (kcal/mol)
trifluoromethoxy,Cc1ccc(CC(N)(C#N)OC(F)(F)F)cc1,Cc1ccc(CC([NH3+])(C#N)OC(F)(F)F)cc1,202.1
H,Cc1ccc(CC(N)C#N)cc1,Cc1ccc(CC([NH3+])C#N)cc1,209.5
chloromethyl,Cc1ccc(CC(N)(C#N)CCl)cc1,Cc1ccc(CC([NH3+])(C#N)CCl)cc1,210.9
phenyl,Cc1ccc(CC(N)(C#N)c2ccccc2)cc1,Cc1ccc(CC([NH3+])(C#N)c2ccccc2)cc1,215.1
allyl,C=CCC(N)(C#N)Cc1ccc(C)cc1,C=CCC([NH3+])(C#N)Cc1ccc(C)cc1,216.1
tert-butyl,Cc1ccc(CC(N)(C#N)C(C)(C)C)cc1,Cc1ccc(CC([NH3+])(C#N)C(C)(C)C)cc1,216.9
methoxymethyl,COCC(N)(C#N)Cc1ccc(C)cc1,COCC([NH3+])(C#N)Cc1ccc(C)cc1,218.3